## Electron affinities of radicals, calculated (isolated molecules, 298.15 K, ±1.8 kJ/mol)

| radical | anion | electron affinity (kJ/mol) |
| --- | --- | --- |
| [O]c1coc(C2CC2)n1 | [O-]c1coc(C2CC2)n1 | 185 |
| [O]c1coc(O)n1 | [O-]c1coc(O)n1 | 192 |
| [O]c1nc(O)co1 | [O-]c1nc(O)co1 | 228 |
| [O]c1coc(S)n1 | [O-]c1coc(S)n1 | 209 |
| Oc1coc([S])n1 | Oc1coc([S-])n1 | 260 |
| [O]c1nc(F)co1 | [O-]c1nc(F)co1 | 260 |
| [S]c1nc(Br)co1 | [S-]c1nc(Br)co1 | 292 |
| [C]#Cc1csc(Br)n1 | [C-]#Cc1csc(Br)n1 | 334 |
| [C]#Cc1csc(C#C)n1 | [C-]#Cc1csc(C#C)n1 | 328 |
| [C]#Cc1nc(C#C)cs1 | [C-]#Cc1nc(C#C)cs1 | 359 |
| [C]#Cc1csc(C#N)n1 | [C-]#Cc1csc(C#N)n1 | 362 |